Computed electron affinities of radicals (isolated molecules, 298.15 K, ±2 kJ/mol)

{"radical": "N#Cc1ccnc(C[NH])c1", "anion": "N#Cc1ccnc(C[NH-])c1", "electron_affinity_kj_per_mol": 145.4}
{"radical": "[NH]C(=O)c1cc(Cc2ccccc2)ccn1", "anion": "[NH-]C(=O)c1cc(Cc2ccccc2)ccn1", "electron_affinity_kj_per_mol": 285.9}
{"radical": "[NH]C(=O)c1cc(-c2ccccc2)ccn1", "anion": "[NH-]C(=O)c1cc(-c2ccccc2)ccn1", "electron_affinity_kj_per_mol": 288.4}
{"radical": "[NH]C(=O)c1cc(S)ccn1", "anion": "[NH-]C(=O)c1cc(S)ccn1", "electron_affinity_kj_per_mol": 296.7}
{"radical": "[NH]C(=O)c1cc(C(F)(F)F)ccn1", "anion": "[NH-]C(=O)c1cc(C(F)(F)F)ccn1", "electron_affinity_kj_per_mol": 315.1}
{"radical": "[NH]C(=O)c1cc([N+](=O)[O-])ccn1", "anion": "[NH-]C(=O)c1cc([N+](=O)[O-])ccn1", "electron_affinity_kj_per_mol": 329.3}
{"radical": "[NH]C(=O)c1ccnc(-c2ccccc2)c1", "anion": "[NH-]C(=O)c1ccnc(-c2ccccc2)c1", "electron_affinity_kj_per_mol": 329.7}
{"radical": "[NH]C(=O)c1ccnc(C(=O)O)c1", "anion": "[NH-]C(=O)c1ccnc(C(=O)O)c1", "electron_affinity_kj_per_mol": 357.8}